## Conformers (calculated, isolated molecules, atoms numbered as in the SMILES, hydrogens last, from a machine-learned potential, ±0.004 eV)

### CCCNS(=O)(=O)c1cccc(C=O)c1

| conformer | shape | energy above the lowest (eV) |
| --- | --- | --- |
| 1 | C1-C2-C3-N4 -179°; C2-C3-N4-S5 -167°; C3-N4-S5-O6 -176°; N4-S5-C8-C9 89°; C11-C12-C13-O14 -2° | 0.000 |
| 2 | C1-C2-C3-N4 65°; C2-C3-N4-S5 -161°; C3-N4-S5-O6 -177°; N4-S5-C8-C9 88°; C11-C12-C13-O14 -1° | 0.001 |
| 3 | C1-C2-C3-N4 62°; C2-C3-N4-S5 162°; C3-N4-S5-O6 176°; N4-S5-C8-C9 -91°; C11-C12-C13-O14 1° | 0.006 |
| 4 | C1-C2-C3-N4 -179°; C2-C3-N4-S5 -167°; C3-N4-S5-O6 -177°; N4-S5-C8-C9 -94°; C11-C12-C13-O14 177° | 0.015 |
| 5 | C1-C2-C3-N4 -66°; C2-C3-N4-S5 150°; C3-N4-S5-O6 162°; N4-S5-C8-C9 106°; C11-C12-C13-O14 -2° | 0.029 |

### c1csc([C@@H]2N[C@H]2c2ccncc2)c1

| conformer | shape | energy above the lowest (eV) |
| --- | --- | --- |
| 1 | S3-C4-C5-N6 -92°; N6-C7-C8-C9 -169° | 0.000 |
| 2 | S3-C4-C5-N6 133°; N6-C7-C8-C9 -169° | 0.009 |
| 3 | S3-C4-C5-N6 179°; N6-C7-C8-C9 109° | 0.082 |
| 4 | S3-C4-C5-N6 -59°; N6-C7-C8-C9 121° | 0.137 |